## Computed conformers (gas phase, atoms numbered as in the SMILES, hydrogens last, ±0.1 kcal/mol)

### CN/C(=C/[C@H]1CCN[C@@H](C)[C@H]2CCCC[C@H]2[C@@H]1OC)[C@H]1CSCS1

conformer: shape | energy above the lowest (kcal/mol)
1: C1-N2-C3-C4 13°; C3-C4-C5-C6 127°; C16-C17-O18-C19 130°; N2-C3-C20-C21 -64°; C9 on C11 equatorial; C17 on C16 axial | 0.00
2: C1-N2-C3-C4 12°; C3-C4-C5-C6 -82°; C16-C17-O18-C19 136°; N2-C3-C20-C21 -51°; C9 on C11 equatorial; C17 on C16 axial | 2.67
3: C1-N2-C3-C4 15°; C3-C4-C5-C6 133°; C16-C17-O18-C19 114°; N2-C3-C20-C21 -42° | 4.55
4: C1-N2-C3-C4 10°; C3-C4-C5-C6 96°; C16-C17-O18-C19 -55°; N2-C3-C20-C21 -71°; C9 on C11 axial; C17 on C16 equatorial | 5.33
5: C1-N2-C3-C4 -10°; C3-C4-C5-C6 111°; C16-C17-O18-C19 134°; N2-C3-C20-C21 112°; C9 on C11 axial; C17 on C16 equatorial | 7.01

### CN/C(=C\[C@H]1CCN[C@H](C)[C@H]2CCCC[C@H]2[C@H]1OC)[C@H]1CSCS1

1: C1-N2-C3-C4 143°; C3-C4-C5-C6 150°; C16-C17-O18-C19 -84°; N2-C3-C20-C21 -49°; C9 on C11 axial; C17 on C16 equatorial; hydrogen bond N2-H···O18 2.05 Å | 0.00
2: C1-N2-C3-C4 -148°; C3-C4-C5-C6 148°; C16-C17-O18-C19 -141°; N2-C3-C20-C21 -76°; C9 on C11 axial; C17 on C16 equatorial; hydrogen bond N2-H···O18 2.02 Å | 0.52
3: C1-N2-C3-C4 -131°; C3-C4-C5-C6 143°; C16-C17-O18-C19 38°; N2-C3-C20-C21 60°; hydrogen bond N2-H···O18 2.15 Å | 2.43
4: C1-N2-C3-C4 125°; C3-C4-C5-C6 -45°; C16-C17-O18-C19 -74°; N2-C3-C20-C21 -40°; C9 on C11 axial; C17 on C16 equatorial; hydrogen bond N2-H···O18 2.05 Å | 4.12
5: C1-N2-C3-C4 -123°; C3-C4-C5-C6 145°; C16-C17-O18-C19 -84°; N2-C3-C20-C21 52°; hydrogen bond N2-H···O18 2.07 Å | 6.05